Reaction enthalpies from bond strengths (computed, gas phase, 298.15 K, bond dissociation enthalpies in kcal/mol, ±0.5 kcal/mol)

C#CCC(=O)C=[N+]=[N-] + Br → [N-]=[N+]=CBr + C#CCC=O; broken C-C in C#CCC(=O)C=[N+]=[N-] 88.9, Br-H in Br 87.2; formed C-Br in [N-]=[N+]=CBr 60.0, C-H in C#CCC=O 90.2; ΔH 176.1 - 150.2 = 25.9 kcal/mol

C#CCCC(=O)C=[N+]=[N-] + Cl → C#CC(Cl)CC(=O)C=[N+]=[N-] + [H][H]; broken C-H in C#CCCC(=O)C=[N+]=[N-] 88.8, Cl-H in Cl 103.0; formed C-Cl in C#CC(Cl)CC(=O)C=[N+]=[N-] 68.9, H-H in [H][H] 104.1; ΔH 191.8 - 173.0 = 18.8 kcal/mol

C=CCC(=O)C=[N+]=[N-] + C → C=CCC + [N-]=[N+]=CC=O; broken C-C in C=CCC(=O)C=[N+]=[N-] 67.9, C-H in C 104.7; formed C-C in C=CCC 75.0, C-H in [N-]=[N+]=CC=O 88.6; ΔH 172.6 - 163.6 = 9.0 kcal/mol

C=CCCC(=O)C=[N+]=[N-] + F → C=CF + CCC(=O)C=[N+]=[N-]; broken C-C in C=CCCC(=O)C=[N+]=[N-] 99.4, F-H in F 136.3; formed C-F in C=CF 124.1, C-H in CCC(=O)C=[N+]=[N-] 101.7; ΔH 235.7 - 225.8 = 9.9 kcal/mol